Calculated conformers (isolated molecules, atoms numbered as in the SMILES, hydrogens last, ±0.4 kJ/mol)

**F/C=C\C=C\c1ccccc1**

| conformer | shape | relative energy (kJ/mol) |
| --- | --- | --- |
| 1 | C2-C3-C4-C5 -180°; C4-C5-C6-C7 -2° | 0.00 |
| 2 | C2-C3-C4-C5 0°; C4-C5-C6-C7 -171° | 11.58 |

**F/C=C/C=C/c1cccs1**

| conformer | shape | relative energy (kJ/mol) |
| --- | --- | --- |
| 1 | C2-C3-C4-C5 -180°; C4-C5-C6-C7 180° | 0.00 |
| 2 | C2-C3-C4-C5 180°; C4-C5-C6-C7 0° | 4.78 |
| 3 | C2-C3-C4-C5 -37°; C4-C5-C6-C7 173° | 12.56 |
| 4 | C2-C3-C4-C5 -35°; C4-C5-C6-C7 -7° | 17.15 |

**F/C=C/C=C\c1cccs1**

| conformer | shape | relative energy (kJ/mol) |
| --- | --- | --- |
| 1 | C2-C3-C4-C5 -173°; C4-C5-C6-C7 35° | 0.00 |
| 2 | C2-C3-C4-C5 -48°; C4-C5-C6-C7 -35° | 17.92 |

**F/C=C\C=C/c1cccs1**

| conformer | shape | relative energy (kJ/mol) |
| --- | --- | --- |
| 1 | C2-C3-C4-C5 -180°; C4-C5-C6-C7 -180° | 0.00 |
| 2 | C2-C3-C4-C5 172°; C4-C5-C6-C7 -35° | 2.39 |
| 3 | C2-C3-C4-C5 -59°; C4-C5-C6-C7 176° | 17.84 |
| 4 | C2-C3-C4-C5 -47°; C4-C5-C6-C7 -15° | 20.38 |